Bonds broken and formed, computed (gas phase, 298.15 K, bond dissociation enthalpies in kJ/mol, ±2 kJ/mol)

CNc1ccccc1C + S (hydrogen sulfide) -> CS (methanethiol) + CNc1ccccc1
Broken: C-C in CNc1ccccc1C 433.6, S-H in S (hydrogen sulfide) 380.5
Formed: C-S in CS (methanethiol) 311.1, C-H in CNc1ccccc1 471.3
ΔH = 814.1 - 782.4 = 31.7 kJ/mol